## Computed electron affinities of radicals (isolated molecules, 298.15 K, from a machine-learned potential, ±0.5 kcal/mol)

radical: anion, electron affinity (kcal/mol)
[C]#Cc1cc(Cl)on1: [C-]#Cc1cc(Cl)on1, 87.6
[O]Cc1cccc(CCS)c1: [O-]Cc1cccc(CCS)c1, 52.7
OCc1cccc(CC[S])c1: OCc1cccc(CC[S-])c1, 54.9